# Calculated conformers (gas phase, atoms numbered as in the SMILES, hydrogens last, ±0.004 eV)

## O=C[C@H]1[C@H](C#Cc2n[nH]c(F)n2)[C@H]2[C@@H]3CCN[C@@H]3CC[C@H]12

| conformer | shape | ΔE (eV) |
| --- | --- | --- |
| 1 | O1-C2-C3-C4 -106°; C4 on C13 equatorial; C15 on C14 equatorial; N17 on C18 axial; C3 on C21 equatorial | 0.000 |
| 2 | O1-C2-C3-C4 -12°; C4 on C13 equatorial; C15 on C14 equatorial; N17 on C18 axial; C3 on C21 equatorial | 0.036 |
| 3 | O1-C2-C3-C4 134°; C4 on C13 equatorial; C15 on C14 equatorial; N17 on C18 axial; C3 on C21 equatorial | 0.054 |
| 4 | O1-C2-C3-C4 -105° | 0.120 |
| 5 | O1-C2-C3-C4 -61° | 0.128 |

## O=C[C@H]1[C@H](C#Cc2n[nH]c(F)n2)[C@@H]2[C@@H]1CC[C@@H]1NCC[C@H]21

| conformer | shape | ΔE (eV) |
| --- | --- | --- |
| 1 | O1-C2-C3-C4 -13°; C4 on C13 equatorial; C3 on C14 equatorial; N18 on C17 equatorial; C20 on C21 axial | 0.000 |
| 2 | O1-C2-C3-C4 -13°; C4 on C13 equatorial; C3 on C14 equatorial; N18 on C17 equatorial; C20 on C21 axial | 0.002 |
| 3 | O1-C2-C3-C4 -107° | 0.003 |
| 4 | O1-C2-C3-C4 136°; C4 on C13 equatorial; C3 on C14 equatorial; N18 on C17 equatorial; C20 on C21 axial | 0.023 |
| 5 | O1-C2-C3-C4 -103° | 0.030 |

## O=C[C@H]1[C@H](C(=O)O)CCCN1CN[C@@H](CCO)[C@]1(F)CCNC1

| conformer | shape | ΔE (eV) |
| --- | --- | --- |
| 1 | O1-C2-C3-C4 37°; C3-C4-C5-O6 12°; C4-C5-O7-H27 -177°; C10-N11-C12-N13 72°; N11-C12-N13-C14 77° | 0.000 |
| 2 | O1-C2-C3-C4 16°; C3-C4-C5-O6 147°; C4-C5-O7-H27 1°; C10-N11-C12-N13 -70°; N11-C12-N13-C14 -102°; C2 on C3 axial; C5 on C4 axial; C12 on N11 equatorial; hydrogen bond O7-H···N11 1.78 Å | 0.057 |
| 3 | O1-C2-C3-C4 7°; C3-C4-C5-O6 -24°; C4-C5-O7-H27 178°; C10-N11-C12-N13 165°; N11-C12-N13-C14 173° | 0.185 |
| 4 | O1-C2-C3-C4 -24°; C3-C4-C5-O6 -88°; C4-C5-O7-H27 -11°; C10-N11-C12-N13 159°; N11-C12-N13-C14 -100°; C2 on C3 equatorial; C5 on C4 equatorial; C12 on N11 equatorial; hydrogen bond O7-H···O1 2.02 Å | 0.223 |
| 5 | O1-C2-C3-C4 3°; C3-C4-C5-O6 -88°; C4-C5-O7-H27 -18°; C10-N11-C12-N13 130°; N11-C12-N13-C14 -79°; C2 on C3 equatorial; C5 on C4 equatorial; C12 on N11 equatorial; hydrogen bond O7-H···O1 1.89 Å; hydrogen bond O17-H···N13 1.99 Å | 0.250 |

## O=C[C@H]1[C@@H](C(=O)O)CCCN1CN[C@H](CCO)[C@]1(F)CCNC1

| conformer | shape | ΔE (eV) |
| --- | --- | --- |
| 1 | O1-C2-C3-C4 15°; C3-C4-C5-O6 -49°; C4-C5-O7-H27 179°; C10-N11-C12-N13 176°; N11-C12-N13-C14 135°; C2 on C3 axial; C5 on C4 equatorial; C12 on N11 axial; hydrogen bond O17-H···O6 1.97 Å | 0.000 |
| 2 | O1-C2-C3-C4 -136°; C3-C4-C5-O6 151°; C4-C5-O7-H27 172°; C10-N11-C12-N13 77°; N11-C12-N13-C14 85°; C2 on C3 equatorial; C5 on C4 axial; C12 on N11 equatorial; hydrogen bond O17-H···N11 1.98 Å | 0.057 |
| 3 | O1-C2-C3-C4 -122°; C3-C4-C5-O6 -151°; C4-C5-O7-H27 0°; C10-N11-C12-N13 -75°; N11-C12-N13-C14 120°; C2 on C3 equatorial; C5 on C4 axial; C12 on N11 equatorial; hydrogen bond O7-H···N11 1.80 Å | 0.131 |
| 4 | O1-C2-C3-C4 -122°; C3-C4-C5-O6 116°; C4-C5-O7-H27 178°; C10-N11-C12-N13 85°; N11-C12-N13-C14 176°; C2 on C3 equatorial; C5 on C4 axial; C12 on N11 equatorial | 0.291 |
| 5 | O1-C2-C3-C4 12°; C3-C4-C5-O6 143°; C4-C5-O7-H27 -179°; C10-N11-C12-N13 171°; N11-C12-N13-C14 -93°; C2 on C3 axial; C5 on C4 equatorial; C12 on N11 axial | 0.297 |

## O=C[C@H]1[C@H]2COCS[C@H]2N[C@@H]1C(=O)OC1CCCCC1

| conformer | shape | ΔE (eV) |
| --- | --- | --- |
| 1 | O1-C2-C3-C4 93°; N10-C11-C12-O13 150°; C11-C12-O14-C15 -180°; C12-O14-C15-C16 156°; C3 on C4 axial; N10 on C9 equatorial; O14 on C15 equatorial | 0.000 |
| 2 | O1-C2-C3-C4 -144°; N10-C11-C12-O13 -152°; C11-C12-O14-C15 175°; C12-O14-C15-C16 157°; C3 on C4 axial; N10 on C9 equatorial; O14 on C15 equatorial | 0.013 |
| 3 | O1-C2-C3-C4 101°; N10-C11-C12-O13 -11°; C11-C12-O14-C15 172°; C12-O14-C15-C16 -79°; hydrogen bond N10-H···O13 2.25 Å | 0.050 |
| 4 | O1-C2-C3-C4 -134°; N10-C11-C12-O13 158°; C11-C12-O14-C15 -179°; C12-O14-C15-C16 82°; C3 on C4 axial; N10 on C9 equatorial; O14 on C15 equatorial | 0.054 |
| 5 | O1-C2-C3-C4 -133°; N10-C11-C12-O13 165°; C11-C12-O14-C15 179°; C12-O14-C15-C16 156°; C3 on C4 axial; N10 on C9 equatorial; O14 on C15 equatorial | 0.055 |

## O=C[C@H]1[C@H]([C@H](O)F)C[C@@H]2CC[C@H](C[C@H]3Cc4cnnnc4C3)S[C@H]21

| conformer | shape | ΔE (eV) |
| --- | --- | --- |
| 1 | O1-C2-C3-C4 -4°; C3-C4-C5-O6 -63°; C4-C5-O6-H29 155°; C11-C12-C13-C14 162°; C12-C13-C14-C15 48°; C8 on C9 equatorial; C13 on C12 axial; C3 on C24 equatorial | 0.000 |
| 2 | O1-C2-C3-C4 -7°; C3-C4-C5-O6 61°; C4-C5-O6-H29 174°; C11-C12-C13-C14 172°; C12-C13-C14-C15 176°; C8 on C9 equatorial; C13 on C12 axial; C3 on C24 equatorial | 0.019 |
| 3 | O1-C2-C3-C4 33°; C3-C4-C5-O6 71°; C4-C5-O6-H29 -18°; C11-C12-C13-C14 54°; C12-C13-C14-C15 63°; C8 on C9 equatorial; C13 on C12 axial; C3 on C24 equatorial; hydrogen bond O6-H···O1 1.91 Å | 0.064 |
| 4 | O1-C2-C3-C4 -6°; C3-C4-C5-O6 60°; C4-C5-O6-H29 174°; C11-C12-C13-C14 78°; C12-C13-C14-C15 -67°; C8 on C9 equatorial; C13 on C12 axial; C3 on C24 equatorial | 0.166 |
| 5 | O1-C2-C3-C4 -16°; C3-C4-C5-O6 61°; C4-C5-O6-H29 174°; C11-C12-C13-C14 -178°; C12-C13-C14-C15 178° | 0.169 |